Calculated conformers (gas phase, atoms numbered as in the SMILES, hydrogens last, from a machine-learned potential, ±0.4 kJ/mol):

**C#CN1[C@@H]2NC[C@H](S[C@@H]3CCOC3)C[C@@H]2C[C@@H](C(F)F)[C@@H]1NO**

conformer: shape | ΔE (kJ/mol)
1: C6-C7-S8-C9 163°; C7-S8-C9-C10 -74°; C16-C17-C18-F19 60°; C17-C21-N22-O23 -66°; C21-N22-O23-H46 -52°; N3 on C4 axial; S8 on C7 equatorial; C16 on C15 equatorial | 0.00
2: C6-C7-S8-C9 161°; C7-S8-C9-C10 -73°; C16-C17-C18-F19 -164°; C17-C21-N22-O23 -60°; C21-N22-O23-H46 118°; N3 on C4 axial; S8 on C7 equatorial; C16 on C15 equatorial | 10.10
3: C6-C7-S8-C9 78°; C7-S8-C9-C10 -175°; C16-C17-C18-F19 60°; C17-C21-N22-O23 74°; C21-N22-O23-H46 120°; N3 on C4 axial; S8 on C7 equatorial; C16 on C15 equatorial | 21.37
4: C6-C7-S8-C9 169°; C7-S8-C9-C10 -72°; C16-C17-C18-F19 76°; C17-C21-N22-O23 -60°; C21-N22-O23-H46 119°; N3 on C4 axial; S8 on C7 equatorial; C16 on C15 equatorial | 26.47
5: C6-C7-S8-C9 76°; C7-S8-C9-C10 -172°; C16-C17-C18-F19 59°; C17-C21-N22-O23 -64°; C21-N22-O23-H46 -51° | 35.20

**C#CN1[C@@H]2NCCC[C@@H]2[C@@H](S(C)(=O)=O)[C@@H]1SC**

1: C9-C10-S11-C12 -68°; C10-C15-S16-C17 79°; N3 on C4 axial; C10 on C9 equatorial | 0.00
2: C9-C10-S11-C12 180°; C10-C15-S16-C17 -65° | 6.99
3: C9-C10-S11-C12 -176°; C10-C15-S16-C17 179°; N3 on C4 axial; C10 on C9 equatorial | 7.71
4: C9-C10-S11-C12 -178°; C10-C15-S16-C17 -176°; N3 on C4 equatorial; C10 on C9 axial | 10.93
5: C9-C10-S11-C12 -70°; C10-C15-S16-C17 80°; N3 on C4 axial; C10 on C9 equatorial | 12.76